Computed bond strengths (gas phase, 298.15 K, machine-learned potential, ±0.5 kcal/mol)

**COCCCCCC1CC1**

bond  radicals formed                          bond dissociation enthalpy (kcal/mol)
C-O   [CH3] (methyl radical) + [O]CCCCCC1CC1   83.6
C-O   C[O] (methoxy radical) + [CH2]CCCCC1CC1  85.9
C-C   [CH2]CCCOC + [CH2]C1CC1                  86.2
C-C   [CH2]OC + [CH2]CCCC1CC1                  86.5
C-C   [CH2]CCOC + [CH2]CC1CC1                  89.1
C-C   [CH2]COC + [CH2]CCC1CC1                  89.8
C-H   CO[CH]CCCCC1CC1 + [H] (hydrogen atom)    95.2
C-H   [CH2]OCCCCCC1CC1 + [H] (hydrogen atom)   96.1
C-H   COCCCC[CH]C1CC1 + [H] (hydrogen atom)    97.3
C-C   [CH2]CCCCOC + [CH]1CC1                   98.2
C-H   COCCC[CH]CC1CC1 + [H] (hydrogen atom)    99.0
C-H   COCC[CH]CCC1CC1 + [H] (hydrogen atom)    99.1
C-H   COC[CH]CCCC1CC1 + [H] (hydrogen atom)    100.1
C-H   COCCCCC[C]1CC1 + [H] (hydrogen atom)     106.1
C-H   COCCCCCC1[CH]C1 + [H] (hydrogen atom)    108.6

**COCCCCCC=O**

bond  radicals formed                        bond dissociation enthalpy (kcal/mol)
C-C   [CH2]CCCOC + [CH2]C=O                  82.4
C-O   [CH3] (methyl radical) + [O]CCCCCC=O   83.0
C-C   [CH2]CCCCOC + [CH]=O (formyl radical)  83.5
C-O   C[O] (methoxy radical) + [CH2]CCCCC=O  85.8
C-C   [CH2]OC + [CH2]CCCC=O                  86.4
C-C   [CH2]CCOC + [CH2]CC=O                  88.8
C-H   COCCCCC[C]=O + [H] (hydrogen atom)     89.0
C-C   [CH2]COC + [CH2]CCC=O                  89.6
C-H   COCCCC[CH]C=O + [H] (hydrogen atom)    89.6
C-H   CO[CH]CCCCC=O + [H] (hydrogen atom)    95.3
C-H   [CH2]OCCCCCC=O + [H] (hydrogen atom)   96.6
C-H   COCCC[CH]CC=O + [H] (hydrogen atom)    98.9
C-H   COCC[CH]CCC=O + [H] (hydrogen atom)    99.1
C-H   COC[CH]CCCC=O + [H] (hydrogen atom)    99.4

**COCCCCCOC**

bond  radicals formed                       bond dissociation enthalpy (kcal/mol)
C-O   [CH3] (methyl radical) + COCCCCC[O]   83.5
C-O   C[O] (methoxy radical) + [CH2]CCCCOC  86.0
C-C   [CH2]OC + [CH2]CCCOC                  86.5
C-C   [CH2]COC + [CH2]CCOC                  90.0
C-H   CO[CH]CCCCOC + [H] (hydrogen atom)    95.2
C-H   [CH2]OCCCCCOC + [H] (hydrogen atom)   96.0
C-H   COCC[CH]CCOC + [H] (hydrogen atom)    99.6
C-H   COC[CH]CCCOC + [H] (hydrogen atom)    100.2